Distorted molecules: calculated positions (Å) and forces (eV/Å, ±0.009); atoms in the order of the SMILES, hydrogens last

N/C=C/C=C\OC(F)(F)F

Energy above the relaxed shape: 0.366 eV

{"atoms": ["N", "C", "C", "C", "C", "O", "C", "F", "F", "F", "H", "H", "H", "H", "H", "H"],
 "positions": [[0.801, 3.268, -0.815], [-0.127, 2.348, -0.676], [0.057, 1.058, -0.243], [-0.983, 0.03, -0.263], [-0.84, -1.204, 0.148], [0.469, -1.635, 0.563], [0.544, -2.953, 0.818], [0.138, -3.727, -0.213], [1.782, -3.243, 1.161], [-0.252, -3.268, 1.886], [1.663, 3.165, -0.349], [0.473, 4.269, -0.755], [-1.164, 2.594, -0.939], [1.065, 0.76, 0.005], [-1.985, 0.405, -0.526], [-1.616, -1.94, 0.19]],
 "forces": [[0.372, 4.555, -0.609], [-2.847, -3.787, 0.845], [0.209, 0.583, -0.706], [-0.315, 2.688, -0.106], [1.137, -1.302, 0.44], [-0.998, -0.182, -0.595], [-0.843, 0.209, 0.856], [0.477, 0.441, 0.718], [-0.119, -0.159, -0.41], [0.414, -0.133, -0.842], [0.893, -0.418, 0.448], [0.581, -1.853, -0.219], [0.561, 0.322, -0.095], [0.083, -0.15, 0.163], [0.458, -0.588, 0.064], [-0.064, -0.227, 0.049]]}

N#C[C@@H](O)COc1ccccc1

Energy above the relaxed shape: 0.445 eV

{"atoms": ["N", "C", "C", "O", "C", "O", "C", "C", "C", "C", "C", "C", "H", "H", "H", "H", "H", "H", "H", "H", "H"],
 "positions": [[4.212, -0.825, -0.311], [3.464, -0.766, 0.576], [2.409, -0.628, 1.66], [2.502, 0.638, 2.296], [1.05, -0.885, 1.121], [0.757, 0.197, 0.241], [-0.439, 0.236, -0.374], [-1.451, -0.655, -0.091], [-2.702, -0.51, -0.753], [-2.93, 0.571, -1.648], [-1.876, 1.501, -1.829], [-0.65, 1.349, -1.201], [2.69, -1.356, 2.414], [2.157, 1.292, 1.685], [0.987, -1.764, 0.608], [0.332, -0.843, 1.997], [-1.301, -1.479, 0.543], [-3.44, -1.208, -0.587], [-3.835, 0.683, -2.148], [-2.018, 2.326, -2.511], [0.111, 2.019, -1.39]],
 "forces": [[-0.324, -0.055, 0.57], [-0.452, 0.314, -0.134], [1.877, 0.649, -0.127], [0.012, -0.642, -0.116], [-1.547, 2.746, 1.753], [1.293, -0.109, 0.382], [-0.49, 0.801, 0.27], [-1.455, 0.529, -1.534], [1.982, 2.392, -0.903], [2.544, -0.752, 1.864], [-0.568, -0.605, -0.104], [-1.786, -1.625, 0.037], [-0.268, -0.143, 0.131], [-0.087, 0.076, -0.179], [-0.185, -2.567, -1.203], [0.671, -0.249, -0.931], [0.126, -0.794, 0.692], [-1.527, -1.413, 0.377], [-1.349, 0.133, -0.694], [-0.01, 0.089, 0.039], [1.54, 1.227, -0.191]]}